## Computed geometry (gas phase, Å, at the energy minimum)

26
C10H14O2
C 3.18 2.57 2.56
C -1.18 -1.20 -1.50
H -1.30 -2.19 -1.05
H -4.29 -0.00 -0.51
C 1.99 -0.49 0.48
H -3.40 -1.47 0.09
H 1.77 1.65 0.37
C 1.04 -1.04 -0.29
C 1.93 0.86 1.11
H -3.51 -2.48 -2.20
O 4.10 0.43 2.04
H -2.48 0.43 -2.15
H 3.12 3.33 1.78
O -0.54 0.73 -0.25
H 1.20 -2.03 -0.69
C -2.52 -0.56 -1.72
C -3.62 -0.81 -0.74
H 2.30 2.69 3.19
H 4.08 2.70 3.14
C 3.17 1.20 1.92
C -0.25 -0.39 -0.63
H 2.89 -1.05 0.67
H -0.66 -1.38 -2.45
H -4.40 -1.02 -2.81
H 1.06 0.95 1.76
C -3.68 -1.42 -2.11

Structure: CC(=O)C/C=C\C(=O)CC1CC1